**Heats of reaction (computed, isolated molecules, 298.15 K, ±0.02 eV)**

reaction: type, reaction enthalpy (eV), ΔG (eV)
CN(C)CSCN + hydrogen peroxide (OO) → CN(C)CS(=O)CN + water (O): oxidation of the sulfur atom with hydrogen peroxide, -2.149, -2.111
CN(C)CSCN + chlorine (ClCl) → CN(C)CSC(N)Cl + hydrogen chloride (Cl): chlorination of a saturated carbon, -1.378, -1.338